## Conformers, computed (gas phase, atoms numbered as in the SMILES, hydrogens last, machine-learned potential, ±0.004 eV)

### CN[C@H](C(=O)O)[C@H]1CO1

conformer: shape | relative energy (eV)
1: C1-N2-C3-C4 -83°; N2-C3-C4-O5 160°; C3-C4-O6-H15 5°; N2-C3-C7-C8 -142°; hydrogen bond O6-H···N2 1.94 Å | 0.000
2: C1-N2-C3-C4 -68°; N2-C3-C4-O5 -16°; C3-C4-O6-H15 177°; N2-C3-C7-C8 -26° | 0.022
3: C1-N2-C3-C4 81°; N2-C3-C4-O5 -157°; C3-C4-O6-H15 -5°; N2-C3-C7-C8 -130°; hydrogen bond O6-H···N2 1.95 Å | 0.037
4: C1-N2-C3-C4 65°; N2-C3-C4-O5 17°; C3-C4-O6-H15 10°; N2-C3-C7-C8 100°; hydrogen bond O6-H···O9 1.78 Å | 0.095

### O[C@H](Cl)CCCl

1: H7-O1-C2-Cl3 -66°; O1-C2-C4-C5 -61°; C2-C4-C5-Cl6 -65° | 0.000
2: H7-O1-C2-Cl3 -63°; O1-C2-C4-C5 -178°; C2-C4-C5-Cl6 64° | 0.004
3: H7-O1-C2-Cl3 77°; O1-C2-C4-C5 73°; C2-C4-C5-Cl6 -63° | 0.024
4: H7-O1-C2-Cl3 -61°; O1-C2-C4-C5 57°; C2-C4-C5-Cl6 -179° | 0.041
5: H7-O1-C2-Cl3 -61°; O1-C2-C4-C5 -61°; C2-C4-C5-Cl6 -178° | 0.054

### C(=N/c1ccccc1)/N1CCC[C@H]2OC[C@H]21

1: C1-N2-C3-C4 126°; N2-C1-N9-C10 170° | 0.000
2: C1-N2-C3-C4 -65°; N2-C1-N9-C10 -14° | 0.066
3: C1-N2-C3-C4 -116°; N2-C1-N9-C10 -163° | 0.075
4: C1-N2-C3-C4 -65°; N2-C1-N9-C10 -27° | 0.113

### C(=N/c1ccccc1)/N1CCC[C@H]2OC[C@@H]21

1: C1-N2-C3-C4 -122°; N2-C1-N9-C10 -152° | 0.000
2: C1-N2-C3-C4 -92°; N2-C1-N9-C10 -167° | 0.059
3: C1-N2-C3-C4 -105°; N2-C1-N9-C10 -169° | 0.065
4: C1-N2-C3-C4 -109°; N2-C1-N9-C10 30° | 0.081
5: C1-N2-C3-C4 -117°; N2-C1-N9-C10 34° | 0.081

### C(=N\c1ccccc1)/N1CCC[C@H]2OC[C@H]21

1: C1-N2-C3-C4 138°; N2-C1-N9-C10 165° | 0.000
2: C1-N2-C3-C4 -139°; N2-C1-N9-C10 1° | 0.060
3: C1-N2-C3-C4 -137°; N2-C1-N9-C10 -2° | 0.106
4: C1-N2-C3-C4 46°; N2-C1-N9-C10 163° | 0.166

### C(=N\c1ccccc1)/N1CCC[C@H]2OC[C@@H]21

1: C1-N2-C3-C4 -48°; N2-C1-N9-C10 -149° | 0.000
2: C1-N2-C3-C4 -45°; N2-C1-N9-C10 13° | 0.009
3: C1-N2-C3-C4 -139°; N2-C1-N9-C10 -155° | 0.064
4: C1-N2-C3-C4 -43°; N2-C1-N9-C10 12° | 0.114